## Reaction enthalpies from bond strengths (computed, isolated molecules, 298.15 K, bond dissociation enthalpies in kJ/mol, from a machine-learned potential, ±1.9 kJ/mol)

C#CC=CC1CC1C + [H][H] -> C + C#CC=CC1CC1
Broken: C-C in C#CC=CC1CC1C 418, H-H in [H][H] 435
Formed: C-H in C 438, C-H in C#CC=CC1CC1 460
ΔH = 853 - 898 = -45 kJ/mol